Electron affinities of radicals (computed, isolated molecules, 298.15 K, machine-learned potential, ±0.02 eV):

radical: anion, electron affinity (eV)
[CH2]C(=O)c1cccs1: [CH2-]C(=O)c1cccs1, 2.143